Bond lengths and angles, computed (isolated molecules, atoms numbered as in the SMILES, hydrogens last)

NN[C@@H]1CCCC[C@@H]2NCC[C@H]21

bond	length (Å)
N1-N2	1.425
N2-C3	1.464
C3-C4	1.530
C4-C5	1.531
C5-C6	1.530
C6-C7	1.526
C7-C8	1.518
C8-N9	1.462
N9-C10	1.459
C10-C11	1.529
C11-C12	1.549
C12-C3	1.524
C12-C8	1.536
N1-H13	1.010
N1-H14	1.017
N2-H15	1.011
C3-H16	1.105
C4-H17	1.093
C4-H18	1.092
C5-H19	1.093
C5-H20	1.091
C6-H21	1.094
C6-H22	1.092
C7-H23	1.093
C7-H24	1.093
C8-H25	1.104
N9-H26	1.012
C10-H27	1.099
C10-H28	1.088
C11-H29	1.091
C11-H30	1.088
C12-H31	1.092

angle	value (degrees)
N1-N2-C3	114.8
N2-C3-C4	109.9
N2-C3-C12	107.0
C4-C3-C12	114.5
C3-C4-C5	115.6
C4-C5-C6	113.4
C5-C6-C7	115.7
C6-C7-C8	114.3
C7-C8-N9	111.5
C7-C8-C12	113.5
N9-C8-C12	102.4
C8-N9-C10	104.7
N9-C10-C11	102.1
C10-C11-C12	104.1

NN[C@@H]1CCCC[C@H]2NCC[C@@H]12

bond	length (Å)
N1-N2	1.424
N2-C3	1.468
C3-C4	1.536
C4-C5	1.524
C5-C6	1.522
C6-C7	1.525
C7-C8	1.521
C8-N9	1.475
N9-C10	1.463
C10-C11	1.523
C11-C12	1.534
C12-C3	1.526
C12-C8	1.569
N1-H13	1.011
N1-H14	1.017
N2-H15	1.013
C3-H16	1.096
C4-H17	1.093
C4-H18	1.095
C5-H19	1.095
C5-H20	1.092
C6-H21	1.091
C6-H22	1.094
C7-H23	1.092
C7-H24	1.096
C8-H25	1.094
N9-H26	1.015
C10-H27	1.093
C10-H28	1.088
C11-H29	1.087
C11-H30	1.093
C12-H31	1.096

angle	value (degrees)
N1-N2-C3	115.2
N2-C3-C4	112.7
N2-C3-C12	107.0
C4-C3-C12	112.7
C3-C4-C5	115.4
C4-C5-C6	114.9
C5-C6-C7	114.4
C6-C7-C8	115.0
C7-C8-N9	109.0
C7-C8-C12	118.4
N9-C8-C12	106.9
C8-N9-C10	105.8
N9-C10-C11	105.1
C10-C11-C12	102.9